Conformers (calculated, gas phase, atoms numbered as in the SMILES, hydrogens last, ±0.004 eV)

**NCC=C=CCF**

conformer: shape, relative energy (eV)
- 1: H8-N1-C2-C3 -59°; N1-C2-C3-C4 -1°; C4-C5-C6-F7 -117°, 0.000
- 2: H8-N1-C2-C3 -174°; N1-C2-C3-C4 -123°; C4-C5-C6-F7 119°, 0.027
- 3: H8-N1-C2-C3 175°; N1-C2-C3-C4 124°; C4-C5-C6-F7 118°, 0.027
- 4: H8-N1-C2-C3 -55°; N1-C2-C3-C4 115°; C4-C5-C6-F7 117°, 0.029

**NCC=C=CCS**

- 1: H8-N1-C2-C3 -56°; N1-C2-C3-C4 3°; C4-C5-C6-S7 118°; C5-C6-S7-H16 -58°, 0.000
- 2: H8-N1-C2-C3 58°; N1-C2-C3-C4 -1°; C4-C5-C6-S7 117°; C5-C6-S7-H16 -58°, 0.001
- 3: H8-N1-C2-C3 66°; N1-C2-C3-C4 -124°; C4-C5-C6-S7 -117°; C5-C6-S7-H16 58°, 0.024
- 4: H8-N1-C2-C3 175°; N1-C2-C3-C4 124°; C4-C5-C6-S7 116°; C5-C6-S7-H16 -57°, 0.025
- 5: H8-N1-C2-C3 58°; N1-C2-C3-C4 -1°; C4-C5-C6-S7 112°; C5-C6-S7-H16 65°, 0.046